Deprotonation enthalpy by substituent, computed (isolated molecules, 298.15 K, from a machine-learned potential, ±0.03 eV):

substituent,molecule,product,deprotonation enthalpy (eV)
methoxycarbonyl,COC(=O)CNC(=O)C(N)C(C)(C)C,COC(=O)[CH-]NC(=O)C(N)C(C)(C)C,15.509
acetyl,CC(=O)CNC(=O)C(N)C(C)(C)C,CC(=O)[CH-]NC(=O)C(N)C(C)(C)C,15.160
nitro,CC(C)(C)C(N)C(=O)NC[N+](=O)[O-],CC(C)(C)C(N)C(=O)N[CH-][N+](=O)[O-],14.901
carboxy,CC(C)(C)C(N)C(=O)NCC(=O)O,CC(C)(C)C(N)C(=O)N[CH-]C(=O)O,15.470
methylsulfonyl,CC(C)(C)C(N)C(=O)NCS(C)(=O)=O,CC(C)(C)C(N)C(=O)N[CH-]S(C)(=O)=O,15.586
cyano,CC(C)(C)C(N)C(=O)NCC#N,CC(C)(C)C(N)C(=O)N[CH-]C#N,15.671
carbamoyl,CC(C)(C)C(N)C(=O)NCC(N)=O,CC(C)(C)C(N)C(=O)N[CH-]C(N)=O,15.781
formyl,CC(C)(C)C(N)C(=O)NCC=O,CC(C)(C)C(N)C(=O)N[CH-]C=O,15.057

substituent,molecule,product,deprotonation enthalpy (eV)
fluoro,NC(=O)CNS(=O)(=O)c1cccc(F)c1,NC(=O)[CH-]NS(=O)(=O)c1cccc(F)c1,15.257
chloro,NC(=O)CNS(=O)(=O)c1cccc(Cl)c1,NC(=O)[CH-]NS(=O)(=O)c1cccc(Cl)c1,15.225
methoxycarbonyl,COC(=O)c1cccc(S(=O)(=O)NCC(N)=O)c1,COC(=O)c1cccc(S(=O)(=O)N[CH-]C(N)=O)c1,15.260
carboxy,NC(=O)CNS(=O)(=O)c1cccc(C(=O)O)c1,NC(=O)[CH-]NS(=O)(=O)c1cccc(C(=O)O)c1,14.614
isopropyl,CC(C)c1cccc(S(=O)(=O)NCC(N)=O)c1,CC(C)c1cccc(S(=O)(=O)N[CH-]C(N)=O)c1,15.352
amino,NC(=O)CNS(=O)(=O)c1cccc(N)c1,NC(=O)[CH-]NS(=O)(=O)c1cccc(N)c1,15.445
dimethylamino,CN(C)c1cccc(S(=O)(=O)NCC(N)=O)c1,CN(C)c1cccc(S(=O)(=O)N[CH-]C(N)=O)c1,15.443
mercapto,NC(=O)CNS(=O)(=O)c1cccc(S)c1,NC(=O)[CH-]NS(=O)(=O)c1cccc(S)c1,15.094
methylthio,CSc1cccc(S(=O)(=O)NCC(N)=O)c1,CSc1cccc(S(=O)(=O)N[CH-]C(N)=O)c1,15.269
nitro,NC(=O)CNS(=O)(=O)c1cccc([N+](=O)[O-])c1,NC(=O)[CH-]NS(=O)(=O)c1cccc([N+](=O)[O-])c1,15.039
hydroxymethyl,NC(=O)CNS(=O)(=O)c1cccc(CO)c1,NC(=O)[CH-]NS(=O)(=O)c1cccc(CO)c1,14.995
vinyl,C=Cc1cccc(S(=O)(=O)NCC(N)=O)c1,C=Cc1cccc(S(=O)(=O)N[CH-]C(N)=O)c1,15.183
H,NC(=O)CNS(=O)(=O)c1ccccc1,NC(=O)[CH-]NS(=O)(=O)c1ccccc1,15.306
hydroxy,NC(=O)CNS(=O)(=O)c1cccc(O)c1,NC(=O)[CH-]NS(=O)(=O)c1cccc(O)c1,15.277
acetamido,CC(=O)Nc1cccc(S(=O)(=O)NCC(N)=O)c1,CC(=O)Nc1cccc(S(=O)(=O)N[CH-]C(N)=O)c1,15.086
methoxy,COc1cccc(S(=O)(=O)NCC(N)=O)c1,COc1cccc(S(=O)(=O)N[CH-]C(N)=O)c1,15.386
bromo,NC(=O)CNS(=O)(=O)c1cccc(Br)c1,NC(=O)[CH-]NS(=O)(=O)c1cccc(Br)c1,15.228
formyl,NC(=O)CNS(=O)(=O)c1cccc(C=O)c1,NC(=O)[CH-]NS(=O)(=O)c1cccc(C=O)c1,15.068
acetoxy,CC(=O)Oc1cccc(S(=O)(=O)NCC(N)=O)c1,CC(=O)Oc1cccc(S(=O)(=O)N[CH-]C(N)=O)c1,15.420
cyano,N#Cc1cccc(S(=O)(=O)NCC(N)=O)c1,N#Cc1cccc(S(=O)(=O)N[CH-]C(N)=O)c1,15.071
methyl,Cc1cccc(S(=O)(=O)NCC(N)=O)c1,Cc1cccc(S(=O)(=O)N[CH-]C(N)=O)c1,15.305
ethyl,CCc1cccc(S(=O)(=O)NCC(N)=O)c1,CCc1cccc(S(=O)(=O)N[CH-]C(N)=O)c1,15.347
acetyl,CC(=O)c1cccc(S(=O)(=O)NCC(N)=O)c1,CC(=O)c1cccc(S(=O)(=O)N[CH-]C(N)=O)c1,15.022
ethynyl,C#Cc1cccc(S(=O)(=O)NCC(N)=O)c1,C#Cc1cccc(S(=O)(=O)N[CH-]C(N)=O)c1,15.287
methylsulfonyl,CS(=O)(=O)c1cccc(S(=O)(=O)NCC(N)=O)c1,CS(=O)(=O)c1cccc(S(=O)(=O)N[CH-]C(N)=O)c1,14.946
trifluoromethyl,NC(=O)CNS(=O)(=O)c1cccc(C(F)(F)F)c1,NC(=O)[CH-]NS(=O)(=O)c1cccc(C(F)(F)F)c1,15.165
tert-butyl,CC(C)(C)c1cccc(S(=O)(=O)NCC(N)=O)c1,CC(C)(C)c1cccc(S(=O)(=O)N[CH-]C(N)=O)c1,15.338
aminomethyl,NCc1cccc(S(=O)(=O)NCC(N)=O)c1,NCc1cccc(S(=O)(=O)N[CH-]C(N)=O)c1,15.140
cyclopropyl,NC(=O)CNS(=O)(=O)c1cccc(C2CC2)c1,NC(=O)[CH-]NS(=O)(=O)c1cccc(C2CC2)c1,15.282
carbamoyl,NC(=O)CNS(=O)(=O)c1cccc(C(N)=O)c1,NC(=O)[CH-]NS(=O)(=O)c1cccc(C(N)=O)c1,14.767

substituent,molecule,product,deprotonation enthalpy (eV)
nitro,C=CCOC[N+](=O)[O-],C=CCO[CH-][N+](=O)[O-],15.466
acetyl,C=CCOCC(C)=O,C=CCO[CH-]C(C)=O,15.744
cyano,C=CCOCC#N,C=CCO[CH-]C#N,16.161
carbamoyl,C=CCOCC(N)=O,C=CCO[CH-]C(N)=O,16.278
methoxycarbonyl,C=CCOCC(=O)OC,C=CCO[CH-]C(=O)OC,16.031
formyl,C=CCOCC=O,C=CCO[CH-]C=O,15.595
carboxy,C=CCOCC(=O)O,C=CCO[CH-]C(=O)O,15.886
methylsulfonyl,C=CCOCS(C)(=O)=O,C=CCO[CH-]S(C)(=O)=O,15.928